**Enthalpies of isomers (calculated, isolated molecules, 298.15 K)**

C10H9N5O2 (±0.7 kcal/mol)

| isomer | relative enthalpy (kcal/mol) |
| --- | --- |
| C[C@@H](c1cnon1)c1ccn(C#C/C=N\O)n1 | 129.7 |
| O/N=C\ONc1ncc2cnc3c(c2n1)CC3 | 78.1 |
| COc1cncc(NC(=O)c2cnncn2)c1 | 13.4 |
| CC(=O)Nc1cnc2ccc(/C=N/O)nc2n1 | 0.0 |

C5H7N5 (±0.5 kcal/mol)

| isomer | relative enthalpy (kcal/mol) |
| --- | --- |
| C#C[C@@H](CN)n1cnnn1 | 48.7 |
| CC(C)c1nnnn1C#N | 20.8 |
| Cc1c(C#N)n[nH]c1NN | 10.0 |
| C[C@@H](CC#N)c1nnn[nH]1 | 1.7 |
| c1nnc2c(n1)CNCN2 | 0.0 |

C13H17F3N2O3 (±0.3 kcal/mol)

| isomer | relative enthalpy (kcal/mol) |
| --- | --- |
| C[C@@H](OC(F)(F)F)O[C@@]1(NCc2cccnc2)CCCO1 | 0.2 |
| C[C@@H](OC(F)(F)F)O[C@]1(NCc2cccnc2)CCCO1 | 0.0 |

C10H11NO3S (±0.2 kcal/mol)

| isomer | relative enthalpy (kcal/mol) |
| --- | --- |
| CSC/C(O)=C\c1ccc([N+](=O)[O-])cc1 | 2.7 |
| CSC/C(O)=C/c1ccc([N+](=O)[O-])cc1 | 0.0 |